Calculated positions (bohr), relaxed molecules. Atoms in the order of the SMILES, hydrogens last

atom x y z
C1 7.191 2.165 3.234
C2 4.732 2.358 2.711
S3 2.801 -0.287 2.241
C4 0.579 0.947 -0.120
C5 -0.849 3.164 0.896
C6 -0.603 5.501 -0.006
C7 -1.117 -1.221 -0.855
C8 -1.118 -2.115 -3.329
C9 -2.678 -4.104 -4.050
C10 -4.226 -5.185 -2.247
F11 -5.735 -7.111 -2.921
C12 -4.267 -4.358 0.233
C13 -2.702 -2.366 0.917
H14 8.146 0.360 3.259
H15 8.280 3.833 3.681
H16 3.786 4.175 2.680
H17 1.678 1.530 -1.760
H18 -2.111 2.790 2.467
H19 -1.663 7.060 0.775
H20 0.659 5.905 -1.565
H21 0.113 -1.252 -4.714
H22 -2.699 -4.813 -5.962
H23 -5.501 -5.265 1.582
H24 -2.699 -1.714 2.853

Bonds of each atom but hydrogen, with their lengths:
C1: C2 2.521, H14 2.042, H15 2.042
C2: C1 2.521, S3 3.308, H16 2.049
S3: C2 3.308, C4 3.469
C4: S3 3.469, C5 2.826, C7 2.849, H17 2.058
C5: C4 2.826, C6 2.517, H18 2.050
C6: C5 2.517, H19 2.041, H20 2.046
C7: C4 2.849, C8 2.631, C13 2.639
C8: C7 2.631, C9 2.629, H21 2.044
C9: C8 2.629, C10 2.611, H22 2.039
C10: C9 2.611, F11 2.538, C12 2.615
F11: C10 2.538
C12: C10 2.615, C13 2.624, H23 2.041
C13: C7 2.639, C12 2.624, H24 2.043

Double bonds: C1=C2, C5=C6
Aromatic bonds: C7:C8, C7:C13, C8:C9, C9:C10, C10:C12, C12:C13

SMILES: C=CS[C@H](C=C)c1ccc(F)cc1

atom x y z
C1 -1.857 3.412 -4.918
Si2 0.205 1.284 -3.022
C3 0.429 -1.895 -4.527
C4 3.424 2.664 -2.576
C5 -1.303 0.878 0.178
C6 -3.607 -0.886 0.145
O7 -5.599 -0.927 -0.955
N8 -2.487 -2.517 1.814
C9 -0.123 -1.102 1.999
C10 0.500 -0.195 4.636
C11 1.036 -2.373 6.379
O12 0.876 -4.573 5.820
O13 1.716 -1.586 8.701
H14 -1.972 5.290 -4.080
H15 -1.151 3.618 -6.845
H16 -3.764 2.635 -5.005
H17 1.547 -3.210 -3.398
H18 1.319 -1.759 -6.382
H19 -1.448 -2.709 -4.784
H20 3.329 4.505 -1.651
H21 4.369 2.922 -4.390
H22 4.614 1.436 -1.424
H23 -1.702 2.697 1.064
H24 -2.876 -4.322 2.276
H25 1.478 -2.134 1.203
H26 -1.083 0.871 5.421
H27 2.135 1.061 4.626
H28 1.987 -3.090 9.698

Bonds of each atom but hydrogen, with their lengths:
C1: Si2 3.518, H14 2.060, H15 2.063, H16 2.061
Si2: C1 3.518, C3 3.524, C4 3.531, C5 3.561
C3: Si2 3.524, H17 2.062, H18 2.062, H19 2.062
C4: Si2 3.531, H20 2.063, H21 2.062, H22 2.062
C5: Si2 3.561, C6 2.902, C9 2.937, H23 2.062
C6: C5 2.902, O7 2.276, N8 2.588
O7: C6 2.276
N8: C6 2.588, C9 2.761, H24 1.903
C9: C5 2.937, N8 2.761, C10 2.857, H25 2.064
C10: C9 2.857, C11 2.841, H26 2.064, H27 2.062
C11: C10 2.841, O12 2.276, O13 2.544
O12: C11 2.276
O13: C11 2.544, H28 1.825

Double bonds: C6=O7, C11=O12

SMILES: C[Si](C)(C)[C@H]1C(=O)N[C@@H]1CC(=O)O

atom x y z
C1 -6.014 -6.125 -0.671
O2 -4.512 -4.037 -1.349
C3 -3.050 -3.164 0.705
C4 -1.336 -1.083 -0.235
N5 0.370 -2.158 -2.110
C6 0.189 0.018 1.956
C7 1.918 2.105 1.103
C8 4.468 1.638 0.627
C9 6.045 3.547 -0.255
C10 5.090 5.958 -0.673
C11 2.549 6.448 -0.202
C12 0.981 4.535 0.680
H13 -7.087 -6.679 -2.329
H14 -7.324 -5.638 0.855
H15 -4.844 -7.713 -0.053
H16 -4.289 -2.458 2.211
H17 -1.898 -4.710 1.464
H18 -2.541 0.418 -1.014
H19 -0.663 -2.967 -3.501
H20 1.432 -0.780 -2.906
H21 -1.120 0.737 3.381
H22 1.295 -1.500 2.807
H23 5.210 -0.241 0.940
H24 8.018 3.151 -0.611
H25 6.313 7.445 -1.355
H26 1.793 8.320 -0.513
H27 -0.993 4.930 1.048

Bonds of each atom but hydrogen, with their lengths:
C1: O2 2.660, H13 2.051, H14 2.069, H15 2.067
O2: C1 2.660, C3 2.668
C3: O2 2.668, C4 2.855, H16 2.074, H17 2.072
C4: C3 2.855, N5 2.753, C6 2.888, H18 2.077
N5: C4 2.753, H19 1.912, H20 1.913
C6: C4 2.888, C7 2.841, H21 2.064, H22 2.062
C7: C6 2.841, C8 2.636, C12 2.639
C8: C7 2.636, C9 2.629, H23 2.044
C9: C8 2.629, C10 2.627, H24 2.044
C10: C9 2.627, C11 2.630, H25 2.043
C11: C10 2.630, C12 2.626, H26 2.043
C12: C7 2.639, C11 2.626, H27 2.046

Aromatic bonds: C7:C8, C7:C12, C8:C9, C9:C10, C10:C11, C11:C12

SMILES: COC[C@H](N)Cc1ccccc1

atom x y z
O1 -6.474 1.082 -1.608
N2 -5.380 -0.772 -2.361
C3 -2.576 -0.490 -2.561
C4 -1.602 2.094 -1.777
C5 1.174 2.404 -2.317
C6 2.096 2.251 -4.786
C7 4.658 2.521 -5.288
C8 6.350 2.960 -3.323
C9 5.454 3.138 -0.862
C10 2.886 2.862 -0.368
C11 -1.400 -2.750 -1.166
C12 -1.605 -2.615 1.669
C13 0.526 -2.130 3.141
C14 0.352 -1.985 5.761
C15 -1.966 -2.329 6.946
C16 -4.102 -2.832 5.499
C17 -3.921 -2.979 2.883
H18 -2.252 -0.812 -4.579
H19 -2.683 3.532 -2.784
H20 -1.970 2.381 0.229
H21 0.796 1.936 -6.335
H22 5.334 2.399 -7.211
H23 8.343 3.169 -3.712
H24 6.751 3.496 0.677
H25 2.195 3.003 1.552
H26 0.585 -2.854 -1.710
H27 -2.323 -4.459 -1.859
H28 2.334 -1.868 2.223
H29 2.027 -1.614 6.871
H30 -2.106 -2.219 8.980
H31 -5.908 -3.120 6.407
H32 -5.589 -3.395 1.775

Bonds of each atom but hydrogen, with their lengths:
O1: N2 2.281
N2: O1 2.281, C3 2.825
C3: N2 2.825, C4 2.871, C11 2.905, H18 2.069
C4: C3 2.871, C5 2.845, H19 2.062, H20 2.060
C5: C4 2.845, C6 2.640, C10 2.634
C6: C5 2.640, C7 2.625, H21 2.047
C7: C6 2.625, C8 2.630, H22 2.042
C8: C7 2.630, C9 2.625, H23 2.041
C9: C8 2.625, C10 2.630, H24 2.044
C10: C5 2.634, C9 2.630, H25 2.045
C11: C3 2.905, C12 2.846, H26 2.061, H27 2.062
C12: C11 2.846, C13 2.635, C17 2.640
C13: C12 2.635, C14 2.630, H28 2.045
C14: C13 2.630, C15 2.626, H29 2.043
C15: C14 2.626, C16 2.629, H30 2.042
C16: C15 2.629, C17 2.626, H31 2.042
C17: C12 2.640, C16 2.626, H32 2.045

Double bond: O1=N2
Aromatic bonds: C5:C6, C5:C10, C6:C7, C7:C8, C8:C9, C9:C10, C12:C13, C12:C17, C13:C14, C14:C15, C15:C16, C16:C17

SMILES: O=NC(Cc1ccccc1)Cc1ccccc1

atom x y z
C1 -3.722 -0.284 -1.290
C2 -0.889 -0.757 -1.337
C3 0.549 0.817 0.645
Si4 4.089 0.372 0.384
C5 -0.267 0.184 3.200
N6 -0.867 -0.389 5.224
H7 -4.682 -1.431 -2.703
H8 -4.138 1.695 -1.683
H9 -4.511 -0.748 0.554
H10 -0.124 -0.292 -3.195
H11 -0.497 -2.755 -1.011
H12 0.145 2.823 0.348
H13 4.840 1.141 -2.190
H14 4.684 -2.317 0.779
H15 5.392 1.943 2.274

Bonds of each atom but hydrogen, with their lengths:
C1: C2 2.873, H7 2.058, H8 2.060, H9 2.059
C2: C1 2.873, C3 2.911, H10 2.062, H11 2.062
C3: C2 2.911, Si4 3.577, C5 2.756, H12 2.068
Si4: C3 3.577, H13 2.789, H14 2.782, H15 2.782
C5: C3 2.756, N6 2.187
N6: C5 2.187

Triple bond: C5#N6

SMILES: CC[C@H]([SiH3])C#N

atom x y z
C1 -2.592 -2.752 0.496
C2 -1.270 -1.001 1.737
C3 1.043 0.265 0.692
C4 0.642 3.088 0.570
C5 1.375 4.736 2.660
O6 2.875 4.594 0.412
C7 1.754 -0.729 -1.867
C8 0.433 -2.478 -3.108
C9 -1.902 -3.701 -2.077
H10 -4.249 -3.565 1.380
H11 -1.881 -0.407 3.599
H12 2.631 -0.026 1.989
H13 -0.870 3.704 -0.673
H14 2.238 3.902 4.318
H15 0.416 6.518 2.943
H16 3.427 0.084 -2.721
H17 1.058 -3.080 -4.961
H18 -3.482 -3.401 -3.379
H19 -1.645 -5.753 -2.012

Bonds of each atom but hydrogen, with their lengths:
C1: C2 2.521, C9 2.828, H10 2.046
C2: C1 2.521, C3 2.836, H11 2.048
C3: C2 2.836, C4 2.854, C7 2.836, H12 2.071
C4: C3 2.854, C5 2.761, O6 2.698, H13 2.052
C5: C4 2.761, O6 2.706, H14 2.047, H15 2.043
O6: C4 2.698, C5 2.706
C7: C3 2.836, C8 2.519, H16 2.047
C8: C7 2.519, C9 2.830, H17 2.046
C9: C1 2.828, C8 2.830, H18 2.069, H19 2.069

Double bonds: C1=C2, C7=C8

SMILES: C1=CC([C@H]2CO2)C=CC1

atom x y z
C1 -4.038 -5.268 0.181
O2 -1.695 -4.010 0.169
C3 -2.008 -1.368 -0.010
C4 0.563 -0.102 -0.078
C5 2.063 -0.715 2.301
N6 4.630 0.288 2.130
C7 0.223 2.709 -0.429
C8 -0.369 3.723 -3.013
C9 2.176 4.209 -1.849
H10 -5.190 -4.689 1.799
H11 -5.102 -4.885 -1.552
H12 -3.659 -7.281 0.309
H13 -3.100 -0.677 1.617
H14 -3.073 -0.892 -1.722
H15 1.608 -0.845 -1.700
H16 2.181 -2.758 2.498
H17 1.004 0.002 3.939
H18 4.592 2.198 2.126
H19 5.642 -0.243 3.662
H20 -0.686 3.663 1.139
H21 -1.667 5.289 -3.168
H22 -0.461 2.372 -4.543
H23 3.771 3.174 -2.587
H24 2.588 6.106 -1.220

Bonds of each atom but hydrogen, with their lengths:
C1: O2 2.659, H10 2.069, H11 2.069, H12 2.052
O2: C1 2.659, C3 2.666
C3: O2 2.666, C4 2.867, H13 2.078, H14 2.072
C4: C3 2.867, C5 2.878, C7 2.853, H15 2.068
C5: C4 2.878, N6 2.761, H16 2.056, H17 2.078
N6: C5 2.761, H18 1.910, H19 1.911
C7: C4 2.853, C8 2.838, C9 2.843, H20 2.048
C8: C7 2.838, C9 2.840, H21 2.040, H22 2.043
C9: C7 2.843, C8 2.840, H23 2.040, H24 2.041

SMILES: COC[C@H](CN)C1CC1

atom x y z
C1 -4.582 2.812 0.277
C2 -2.476 1.774 1.957
C3 -1.399 -0.623 0.871
N4 -2.588 -2.744 1.569
C5 -1.802 -4.940 0.610
C6 0.185 -5.140 -1.089
C7 1.401 -2.934 -1.824
C8 0.622 -0.617 -0.850
C9 1.996 1.762 -1.580
C10 4.129 2.380 0.263
O11 6.008 0.476 0.317
H12 -3.879 3.247 -1.609
H13 -5.384 4.530 1.077
H14 -6.083 1.419 0.087
H15 -1.006 3.194 2.205
H16 -3.234 1.325 3.817
H17 -2.813 -6.603 1.233
H18 0.751 -6.960 -1.815
H19 2.950 -2.995 -3.159
H20 0.703 3.364 -1.663
H21 2.813 1.529 -3.457
H22 3.362 2.696 2.157
H23 5.088 4.099 -0.330
H24 5.239 -1.048 0.933

Bonds of each atom but hydrogen, with their lengths:
C1: C2 2.887, H12 2.059, H13 2.058, H14 2.057
C2: C1 2.887, C3 2.843, H15 2.059, H16 2.058
C3: C2 2.843, N4 2.530, C8 2.654
N4: C3 2.530, C5 2.522
C5: N4 2.522, C6 2.622, H17 2.043
C6: C5 2.622, C7 2.624, H18 2.040
C7: C6 2.624, C8 2.631, H19 2.046
C8: C3 2.654, C7 2.631, C9 2.843
C9: C8 2.843, C10 2.886, H20 2.060, H21 2.060
C10: C9 2.886, O11 2.676, H22 2.068, H23 2.056
O11: C10 2.676, H24 1.815

Aromatic bonds: C3:N4, C3:C8, N4:C5, C5:C6, C6:C7, C7:C8

SMILES: CCc1ncccc1CCO